Conformers of CO[C@H]1C[C@@H](C(C)(C)CC(C)=O)[C@H](NO)C1 (computed, gas phase, atoms numbered as in the SMILES, hydrogens last, machine-learned potential, ±0.1 kcal/mol)

conformer: shape | relative energy (kcal/mol)
- 1: C1-O2-C3-C4 175°; C4-C5-C6-C7 -59°; C5-C6-C9-C10 -69°; C6-C9-C10-C11 157°; C5-C13-N14-O15 170° | 0.00
- 2: C1-O2-C3-C4 68°; C4-C5-C6-C7 62°; C5-C6-C9-C10 -68°; C6-C9-C10-C11 156°; C5-C13-N14-O15 170° | 0.14
- 3: C1-O2-C3-C4 174°; C4-C5-C6-C7 -174°; C5-C6-C9-C10 -170°; C6-C9-C10-C11 108°; C5-C13-N14-O15 167° | 0.75
- 4: C1-O2-C3-C4 71°; C4-C5-C6-C7 -55°; C5-C6-C9-C10 57°; C6-C9-C10-C11 83°; C5-C13-N14-O15 -55°; hydrogen bond N14-H···O12 2.11 Å | 0.76
- 5: C1-O2-C3-C4 71°; C4-C5-C6-C7 68°; C5-C6-C9-C10 -173°; C6-C9-C10-C11 104°; C5-C13-N14-O15 75° | 0.92